Conformers (calculated, isolated molecules, atoms numbered as in the SMILES, hydrogens last, machine-learned potential, ±0.1 kcal/mol)

CC(=O)N/N=C/C=C\Br:

| conformer | shape | energy above the lowest (kcal/mol) |
| --- | --- | --- |
| 1 | C1-C2-N4-N5 0°; C2-N4-N5-C6 179°; N5-C6-C7-C8 180° | 0.00 |
| 2 | C1-C2-N4-N5 -179°; C2-N4-N5-C6 -2°; N5-C6-C7-C8 179° | 2.30 |
| 3 | C1-C2-N4-N5 -178°; C2-N4-N5-C6 179°; N5-C6-C7-C8 -180° | 4.22 |

CC(=O)N/N=C\C=C/Br:

| conformer | shape | energy above the lowest (kcal/mol) |
| --- | --- | --- |
| 1 | C1-C2-N4-N5 1°; C2-N4-N5-C6 179°; N5-C6-C7-C8 -180° | 0.00 |
| 2 | C1-C2-N4-N5 -2°; C2-N4-N5-C6 -180°; N5-C6-C7-C8 -62° | 2.04 |

CC(=O)N/N=C\C=C\Br:

| conformer | shape | energy above the lowest (kcal/mol) |
| --- | --- | --- |
| 1 | C1-C2-N4-N5 0°; C2-N4-N5-C6 180°; N5-C6-C7-C8 -180° | 0.00 |
| 2 | C1-C2-N4-N5 10°; C2-N4-N5-C6 174°; N5-C6-C7-C8 39° | 2.41 |
| 3 | C1-C2-N4-N5 158°; C2-N4-N5-C6 64°; N5-C6-C7-C8 -180° | 2.79 |
| 4 | C1-C2-N4-N5 -177°; C2-N4-N5-C6 179°; N5-C6-C7-C8 -180° | 4.72 |

CC(=O)N/N=C\C=C/C#N:

| conformer | shape | energy above the lowest (kcal/mol) |
| --- | --- | --- |
| 1 | C1-C2-N4-N5 0°; C2-N4-N5-C6 180°; N5-C6-C7-C8 180° | 0.00 |
| 2 | C1-C2-N4-N5 157°; C2-N4-N5-C6 61°; N5-C6-C7-C8 -177° | 2.37 |
| 3 | C1-C2-N4-N5 -6°; C2-N4-N5-C6 -178°; N5-C6-C7-C8 -56° | 3.45 |

CC(=O)N/N=C/C=C\C(C)(C)C:

| conformer | shape | energy above the lowest (kcal/mol) |
| --- | --- | --- |
| 1 | C1-C2-N4-N5 0°; C2-N4-N5-C6 -180°; N5-C6-C7-C8 -180°; C7-C8-C9-C10 -180° | 0.00 |
| 2 | C1-C2-N4-N5 0°; C2-N4-N5-C6 -180°; N5-C6-C7-C8 -180°; C7-C8-C9-C10 -122° | 0.09 |
| 3 | C1-C2-N4-N5 -178°; C2-N4-N5-C6 -3°; N5-C6-C7-C8 179°; C7-C8-C9-C10 62° | 1.44 |

CC(=O)N/N=C\C=C/C(C)(C)C:

| conformer | shape | energy above the lowest (kcal/mol) |
| --- | --- | --- |
| 1 | C1-C2-N4-N5 -5°; C2-N4-N5-C6 180°; N5-C6-C7-C8 162°; C7-C8-C9-C10 -171° | 0.00 |
| 2 | C1-C2-N4-N5 6°; C2-N4-N5-C6 -179°; N5-C6-C7-C8 -157°; C7-C8-C9-C10 117° | 0.14 |
| 3 | C1-C2-N4-N5 6°; C2-N4-N5-C6 179°; N5-C6-C7-C8 -153°; C7-C8-C9-C10 -8° | 0.15 |
| 4 | C1-C2-N4-N5 0°; C2-N4-N5-C6 178°; N5-C6-C7-C8 -73°; C7-C8-C9-C10 -9° | 0.31 |